Conformers of NC/N=C\CO (calculated, gas phase, atoms numbered as in the SMILES, hydrogens last, machine-learned potential, ±0.4 kJ/mol)

conformer	shape	energy above the lowest (kJ/mol)
1	H7-N1-C2-N3 56°; N1-C2-N3-C4 78°; N3-C4-C5-O6 -73°; C4-C5-O6-H14 50°; hydrogen bond O6-H···N1 1.92 Å	0.00
2	H7-N1-C2-N3 -170°; N1-C2-N3-C4 -66°; N3-C4-C5-O6 0°; C4-C5-O6-H14 47°; hydrogen bond O6-H···N1 1.87 Å	0.11
3	H7-N1-C2-N3 -58°; N1-C2-N3-C4 179°; N3-C4-C5-O6 179°; C4-C5-O6-H14 -69°	5.00
4	H7-N1-C2-N3 -55°; N1-C2-N3-C4 -151°; N3-C4-C5-O6 -54°; C4-C5-O6-H14 -60°	10.04
5	H7-N1-C2-N3 -53°; N1-C2-N3-C4 -99°; N3-C4-C5-O6 61°; C4-C5-O6-H14 180°	10.66